**Computed conformers of CO/C=C(/C)c1ccc(OC)cc1 (gas phase, atoms numbered as in the SMILES, hydrogens last, machine-learned potential, ±0.4 kJ/mol)**

| conformer | shape | ΔE (kJ/mol) |
| --- | --- | --- |
| 1 | C1-O2-C3-C4 -172°; C3-C4-C6-C7 173°; C8-C9-O10-C11 1° | 0.0 |
| 2 | C1-O2-C3-C4 -168°; C3-C4-C6-C7 -11°; C8-C9-O10-C11 0° | 0.2 |
| 3 | C1-O2-C3-C4 160°; C3-C4-C6-C7 -163°; C8-C9-O10-C11 180° | 0.4 |